Calculated reaction enthalpies from bond strengths (isolated molecules, 298.15 K, bond dissociation enthalpies in kcal/mol, machine-learned potential, ±0.6 kcal/mol)

CCc1cccc(C(=O)NCCN)c1 + OO (hydrogen peroxide) → O (water) + CC(O)c1cccc(C(=O)NCCN)c1: ΔH -64.3 kcal/mol
  broken: H-C in CCc1cccc(C(=O)NCCN)c1 88.4, O-O in OO (hydrogen peroxide) 50.1
  formed: H-O in O (water) 118.6, C-O in CC(O)c1cccc(C(=O)NCCN)c1 84.2